## Conformers of COC(=O)c1cccc2c(N[C@H]3SCC[C@@H]4NC[C@H]34)nccc12, computed (isolated molecules, atoms numbered as in the SMILES, hydrogens last, ±0.1 kcal/mol)

conformer,shape,energy above the lowest (kcal/mol)
1,C1-O2-C3-O4 -1°; O2-C3-C5-C6 -21°; C9-C10-N11-C12 -171°; C10-N11-C12-S13 148°,0.00
2,C1-O2-C3-O4 -1°; O2-C3-C5-C6 152°; C9-C10-N11-C12 -171°; C10-N11-C12-S13 149°,0.49
3,C1-O2-C3-O4 0°; O2-C3-C5-C6 -154°; C9-C10-N11-C12 -169°; C10-N11-C12-S13 150°,0.58
4,C1-O2-C3-O4 1°; O2-C3-C5-C6 18°; C9-C10-N11-C12 -168°; C10-N11-C12-S13 79°,1.20